Bond strengths of ClC1C=CCC1 (computed, isolated molecules, 298.15 K, ±1.8 kJ/mol)

bond: radicals formed, bond dissociation enthalpy (kJ/mol)
C-Cl: chlorine atom ([Cl]) + [CH]1C=CCC1, 295
C-H: Cl[C]1C=CCC1 + hydrogen atom ([H]), 354
C-H: ClC1C=C[CH]C1 + hydrogen atom ([H]), 356
C-H: ClC1[CH]CC=C1 + hydrogen atom ([H]), 405
C-H: ClC1C=[C]CC1 + hydrogen atom ([H]), 477
C-H: ClC1[C]=CCC1 + hydrogen atom ([H]), 484